**Bonds broken and formed (computed, gas phase, 298.15 K, bond dissociation enthalpies in kJ/mol, ±2 kJ/mol)**

Fc1cc(C(F)F)no1 + O -> Oc1cc(F)on1 + FCF; broken C-C in Fc1cc(C(F)F)no1 453.4, O-H in O 496.4; formed C-O in Oc1cc(F)on1 492.6, C-H in FCF 425.1; ΔH 949.8 - 917.7 = 32.1 kJ/mol

CC(C)(C)C1CCCCC1NCc1ccccc1 + [H][H] -> C + CC(C)C1CCCCC1NCc1ccccc1; broken C-C in CC(C)(C)C1CCCCC1NCc1ccccc1 346.7, H-H in [H][H] 435.4; formed C-H in C 438.0, C-H in CC(C)C1CCCCC1NCc1ccccc1 396.4; ΔH 782.1 - 834.4 = -52.3 kJ/mol